Computed electron affinities of radicals (isolated molecules, 298.15 K, machine-learned potential, ±2 kJ/mol):

radical,anion,electron affinity (kJ/mol)
[C]#CC1CC(C=C)CO1,[C-]#CC1CC(C=C)CO1,311